Effects of one substituent, computed (isolated molecules, 298.15 K, ±0.5 kcal/mol):

Bond dissociation enthalpy

{"substituent": "methylsulfonyl", "molecule": "C=C(C)C(O)(C#N)CS(C)(=O)=O", "product": "C=C(C)[C](O)CS(C)(=O)=O + [C]#N", "bond_dissociation_enthalpy_kcal_per_mol": 95.5}
{"substituent": "silyl", "molecule": "C=C(C)C(O)(C#N)C[SiH3]", "product": "C=C(C)[C](O)C[SiH3] + [C]#N", "bond_dissociation_enthalpy_kcal_per_mol": 97.9}
{"substituent": "dimethylphosphino", "molecule": "C=C(C)C(O)(C#N)CP(C)C", "product": "C=C(C)[C](O)CP(C)C + [C]#N", "bond_dissociation_enthalpy_kcal_per_mol": 98.2}
{"substituent": "H", "molecule": "C=C(C)C(C)(O)C#N", "product": "C=C(C)[C](C)O + [C]#N", "bond_dissociation_enthalpy_kcal_per_mol": 99.2}
{"substituent": "hydroxymethyl", "molecule": "C=C(C)C(O)(C#N)CCO", "product": "C=C(C)[C](O)CCO + [C]#N", "bond_dissociation_enthalpy_kcal_per_mol": 99.3}
{"substituent": "amino", "molecule": "C=C(C)C(O)(C#N)CN", "product": "C=C(C)[C](O)CN + [C]#N", "bond_dissociation_enthalpy_kcal_per_mol": 99.8}
{"substituent": "benzyl", "molecule": "C=C(C)C(O)(C#N)CCc1ccccc1", "product": "C=C(C)[C](O)CCc1ccccc1 + [C]#N", "bond_dissociation_enthalpy_kcal_per_mol": 100.1}
{"substituent": "hydroxy", "molecule": "C=C(C)C(O)(C#N)CO", "product": "C=C(C)[C](O)CO + [C]#N", "bond_dissociation_enthalpy_kcal_per_mol": 100.2}
{"substituent": "ethyl", "molecule": "C=C(C)C(O)(C#N)CCC", "product": "C=C(C)[C](O)CCC + [C]#N", "bond_dissociation_enthalpy_kcal_per_mol": 100.4}

{"substituent": "isopropyl", "molecule": "CCc1ccc(C(C)C)cc1", "product": "CCc1[c]cc(C(C)C)cc1 + [H]", "bond_dissociation_enthalpy_kcal_per_mol": 112.2}
{"substituent": "amino", "molecule": "CCc1ccc(N)cc1", "product": "CCc1[c]cc(N)cc1 + [H]", "bond_dissociation_enthalpy_kcal_per_mol": 112.3}
{"substituent": "methyl", "molecule": "CCc1ccc(C)cc1", "product": "CCc1[c]cc(C)cc1 + [H]", "bond_dissociation_enthalpy_kcal_per_mol": 112.3}
{"substituent": "dihydroxyboryl", "molecule": "CCc1ccc(B(O)O)cc1", "product": "CCc1[c]cc(B(O)O)cc1 + [H]", "bond_dissociation_enthalpy_kcal_per_mol": 112.3}
{"substituent": "acetamido", "molecule": "CCc1ccc(NC(C)=O)cc1", "product": "CCc1[c]cc(NC(C)=O)cc1 + [H]", "bond_dissociation_enthalpy_kcal_per_mol": 112.4}
{"substituent": "phenyl", "molecule": "CCc1ccc(-c2ccccc2)cc1", "product": "CCc1[c]cc(-c2ccccc2)cc1 + [H]", "bond_dissociation_enthalpy_kcal_per_mol": 112.5}
{"substituent": "ethynyl", "molecule": "C#Cc1ccc(CC)cc1", "product": "C#Cc1c[c]c(CC)cc1 + [H]", "bond_dissociation_enthalpy_kcal_per_mol": 112.7}
{"substituent": "methoxycarbonyl", "molecule": "CCc1ccc(C(=O)OC)cc1", "product": "CCc1[c]cc(C(=O)OC)cc1 + [H]", "bond_dissociation_enthalpy_kcal_per_mol": 112.8}
{"substituent": "methylsulfonyl", "molecule": "CCc1ccc(S(C)(=O)=O)cc1", "product": "CCc1[c]cc(S(C)(=O)=O)cc1 + [H]", "bond_dissociation_enthalpy_kcal_per_mol": 113.0}
{"substituent": "trifluoromethyl", "molecule": "CCc1ccc(C(F)(F)F)cc1", "product": "CCc1[c]cc(C(F)(F)F)cc1 + [H]", "bond_dissociation_enthalpy_kcal_per_mol": 113.1}
{"substituent": "cyano", "molecule": "CCc1ccc(C#N)cc1", "product": "CCc1[c]cc(C#N)cc1 + [H]", "bond_dissociation_enthalpy_kcal_per_mol": 113.2}

Deprotonation enthalpy

{"substituent": "nitro", "molecule": "NCc1ccc([N+](=O)[O-])[nH]1", "product": "NCc1ccc([N+](=O)[O-])[n-]1", "deprotonation_enthalpy_kcal_per_mol": 334.9}
{"substituent": "methylsulfonyl", "molecule": "CS(=O)(=O)c1ccc(CN)[nH]1", "product": "CS(=O)(=O)c1ccc(CN)[n-]1", "deprotonation_enthalpy_kcal_per_mol": 336.4}
{"substituent": "cyano", "molecule": "N#Cc1ccc(CN)[nH]1", "product": "N#Cc1ccc(CN)[n-]1", "deprotonation_enthalpy_kcal_per_mol": 337.3}
{"substituent": "carboxy", "molecule": "NCc1ccc(C(=O)O)[nH]1", "product": "NCc1ccc(C(=O)O)[n-]1", "deprotonation_enthalpy_kcal_per_mol": 337.5}
{"substituent": "trifluoromethyl", "molecule": "NCc1ccc(C(F)(F)F)[nH]1", "product": "NCc1ccc(C(F)(F)F)[n-]1", "deprotonation_enthalpy_kcal_per_mol": 341.0}
{"substituent": "bromo", "molecule": "NCc1ccc(Br)[nH]1", "product": "NCc1ccc(Br)[n-]1", "deprotonation_enthalpy_kcal_per_mol": 343.7}
{"substituent": "aminomethyl", "molecule": "NCc1ccc(CN)[nH]1", "product": "NCc1ccc(CN)[n-]1", "deprotonation_enthalpy_kcal_per_mol": 351.9}
{"substituent": "tert-butyl", "molecule": "CC(C)(C)c1ccc(CN)[nH]1", "product": "CC(C)(C)c1ccc(CN)[n-]1", "deprotonation_enthalpy_kcal_per_mol": 352.9}
{"substituent": "isopropyl", "molecule": "CC(C)c1ccc(CN)[nH]1", "product": "CC(C)c1ccc(CN)[n-]1", "deprotonation_enthalpy_kcal_per_mol": 353.6}
{"substituent": "ethyl", "molecule": "CCc1ccc(CN)[nH]1", "product": "CCc1ccc(CN)[n-]1", "deprotonation_enthalpy_kcal_per_mol": 354.6}
{"substituent": "H", "molecule": "NCc1ccc[nH]1", "product": "NCc1ccc[n-]1", "deprotonation_enthalpy_kcal_per_mol": 355.7}
{"substituent": "methyl", "molecule": "Cc1ccc(CN)[nH]1", "product": "Cc1ccc(CN)[n-]1", "deprotonation_enthalpy_kcal_per_mol": 355.8}